Calculated reaction thermochemistry (gas phase, 298.15 K, machine-learned potential, ±2 kJ/mol)

reaction: ΔH (kJ/mol); Gibbs energy of reaction (kJ/mol)
C#CCN(C)[N+](=O)[O-] + ClCl (chlorine) ⇌ C#CC(Cl)N(C)[N+](=O)[O-] + Cl (hydrogen chloride): -113; -109
C#CCN(C)[N+](=O)[O-] + ClCl (chlorine) ⇌ C#CCN(CCl)[N+](=O)[O-] + Cl (hydrogen chloride): -119; -115
C#CCN(C)[N+](=O)[O-] + C (methane) ⇌ C#C (acetylene) + CCN(C)[N+](=O)[O-]: 15; 16
C#CCN(C)[N+](=O)[O-] + C (methane) ⇌ C#CC (propyne) + CN(C)[N+](=O)[O-]: 2; -3
C#CCN(C)[N+](=O)[O-] + [H][H] (hydrogen) ⇌ C=CCN(C)[N+](=O)[O-]: -178; -141
CC(C)CC#CC(F)F + ClCl (chlorine) ⇌ CC(C)(Cl)CC#CC(F)F + Cl (hydrogen chloride): -137; -132
CC(C)CC#CC(F)F + C (methane) ⇌ CC#CC(F)F + CC(C)C (isobutane): 12; 4
CC(C)CC#CC(F)F + ClCl (chlorine) ⇌ CC(CCl)CC#CC(F)F + Cl (hydrogen chloride): -121; -117
CC(C)CC#CC(F)F + [H][H] (hydrogen) ⇌ CC(C)CC=CC(F)F: -185; -146
CC(C[N+](=O)[O-])C(=O)O + CO (methanol) ⇌ COC(=O)C(C)C[N+](=O)[O-] + O (water): -22; -17
CC(C[N+](=O)[O-])C(=O)O + C (methane) ⇌ CC(=O)O (acetic acid) + CCC[N+](=O)[O-]: 7; -4
CC(C[N+](=O)[O-])C(=O)O + CN (methylamine) ⇌ CNC(=O)C(C)C[N+](=O)[O-] + O (water): -35; -31
CC(C[N+](=O)[O-])C(=O)O ⇌ CCC[N+](=O)[O-] + O=C=O (carbon dioxide): -31; -75
CC(C[N+](=O)[O-])C(=O)O + ClCl (chlorine) ⇌ CC(Cl)(C[N+](=O)[O-])C(=O)O + Cl (hydrogen chloride): -108; -102
CC(C[N+](=O)[O-])C(=O)O + ClCl (chlorine) ⇌ O=C(O)C(CCl)C[N+](=O)[O-] + Cl (hydrogen chloride): -113; -109
CC(C[N+](=O)[O-])C(=O)O + 3 [H][H] (hydrogen) ⇌ CC(CN)C(=O)O + 2 O (water): -440; -422
CC(O)CCBr + ClCl (chlorine) ⇌ CC(O)(Cl)CCBr + Cl (hydrogen chloride): -145; -138
CC(O)CCBr ⇌ CC=CCBr + O (water): 46; -2
CC(O)CCBr + N (ammonia) ⇌ CC(O)CCN + Br (hydrogen bromide): 14; 20
CC(O)CCBr + C (methane) ⇌ CBr (bromomethane) + CCC(C)O: 22; 16
CC(O)CCBr + ClCl (chlorine) ⇌ CC(O)C(Cl)CBr + Cl (hydrogen chloride): -127; -123
CC(O)CCBr ⇌ C=CC(C)O + Br (hydrogen bromide): 76; 32
CC(O)CCBr + Cl (hydrogen chloride) ⇌ CC(O)CCCl + Br (hydrogen bromide): 9; 9
CC(O)CCBr ⇌ CC(=O)CCBr + [H][H] (hydrogen): 61; 21
C#CCC(C)=NC + ClCl (chlorine) ⇌ C#CCC(C)=NCCl + Cl (hydrogen chloride): -120; -117
C#CCC(C)=NC + C (methane) ⇌ C#CC (propyne) + CN=C(C)C: 5; 0
C#CCC(C)=NC + [H][H] (hydrogen) ⇌ C=CCC(C)=NC: -169; -132
C#CCC(C)=NC + ClCl (chlorine) ⇌ C#CCC(CCl)=NC + Cl (hydrogen chloride): -109; -106
C#CCC(C)=NC + C (methane) ⇌ C#CCC=NC + CC (ethane): 23; 22
C#CCC(C)=NC + [H][H] (hydrogen) ⇌ C#CCC(C)NC: -89; -48
C=CCOP(OC)OC + C (methane) ⇌ C=C (ethylene) + CCOP(OC)OC: 16; 12
C=CCOP(OC)OC + Br (hydrogen bromide) ⇌ COP(OC)OCCCBr: -79; -32
C=CCOP(OC)OC + Br (hydrogen bromide) ⇌ COP(OC)OCC(C)Br: -85; -40
C=CCOP(OC)OC + C (methane) ⇌ C=CC (propene) + COP(OC)OC (trimethyl phosphite): 19; 8
C=CCOP(OC)OC + ClCl (chlorine) ⇌ C=CC(Cl)OP(OC)OC + Cl (hydrogen chloride): -133; -130
C=CCOP(OC)OC + Cl (hydrogen chloride) ⇌ COP(OC)OCCCCl: -69; -22
C=CCOP(OC)OC + BrBr (bromine) ⇌ COP(OC)OCC(Br)CBr: -125; -75
C=CCOP(OC)OC + O (water) ⇌ COP(OC)OCC(C)O: -61; -15
ClCC#CCBr + C (methane) ⇌ C#CCBr + CCCl (chloroethane): 10; 4
ClCC#CCBr + N (ammonia) ⇌ NCC#CCCl + Br (hydrogen bromide): 12; 13
ClCC#CCBr + [H][H] (hydrogen) ⇌ ClCC=CCBr: -187; -148
ClCC#CCBr + ClCl (chlorine) ⇌ ClCC#CC(Cl)Br + Cl (hydrogen chloride): -96; -93
ClCC#CCBr + Cl (hydrogen chloride) ⇌ ClCC#CCCl + Br (hydrogen bromide): 12; 13
ClCC#CCBr + ClCl (chlorine) ⇌ ClC(Cl)C#CCBr + Cl (hydrogen chloride): -98; -96
ClCC#CCBr + O (water) ⇌ OCC#CCBr + Cl (hydrogen chloride): 19; 20
ClCC#CCBr + C (methane) ⇌ CC#CCBr + CCl (chloromethane): -3; -10
c1cc(C2CC2)ccn1 ((4-pyridyl)cyclopropane) + ClCl (chlorine) ⇌ Clc1cc(C2CC2)ccn1 + Cl (hydrogen chloride): -130; -128
c1cc(C2CC2)ccn1 ((4-pyridyl)cyclopropane) + [H][H] (hydrogen) ⇌ CCCc1ccncc1: -148; -117
c1cc(C2CC2)ccn1 ((4-pyridyl)cyclopropane) + O[N+](=O)[O-] (nitric acid) ⇌ O=[N+]([O-])c1cnccc1C1CC1 + O (water): -107; -101
c1cc(C2CC2)ccn1 ((4-pyridyl)cyclopropane) + ClCl (chlorine) ⇌ Clc1cnccc1C1CC1 + Cl (hydrogen chloride): -117; -115
c1cc(C2CC2)ccn1 ((4-pyridyl)cyclopropane) + ClCl (chlorine) ⇌ ClC1CC1c1ccncc1 + Cl (hydrogen chloride): -111; -109
c1cc(C2CC2)ccn1 ((4-pyridyl)cyclopropane) + [H][H] (hydrogen) ⇌ CC(C)c1ccncc1: -152; -119
c1cc(C2CC2)ccn1 ((4-pyridyl)cyclopropane) + ClCl (chlorine) ⇌ ClC1(c2ccncc2)CC1 + Cl (hydrogen chloride): -112; -110
c1cc(C2CC2)ccn1 ((4-pyridyl)cyclopropane) + O[N+](=O)[O-] (nitric acid) ⇌ O=[N+]([O-])c1cc(C2CC2)ccn1 + O (water): -123; -118
O=CC1CCCCCS1 + ClCl (chlorine) ⇌ O=CC1CCCC(Cl)CS1 + Cl (hydrogen chloride): -132; -130
O=CC1CCCCCS1 + O (water) ⇌ OC(O)C1CCCCCS1: -37; 13
O=CC1CCCCCS1 + NO (hydroxylamine) ⇌ ON=CC1CCCCCS1 + O (water): -49; -44
O=CC1CCCCCS1 + C (methane) ⇌ C=O (formaldehyde) + CC1CCCCCS1: 43; 38
O=CC1CCCCCS1 + OO (hydrogen peroxide) ⇌ O=C(O)C1CCCCCS1 + O (water): -362; -355
O=CC1CCCCCS1 + CO (methanol) ⇌ COC(O)C1CCCCCS1: -57; -1
O=CC1CCCCCS1 + ClCl (chlorine) ⇌ O=CC1SCCCCC1Cl + Cl (hydrogen chloride): -129; -126
O=CC1CCCCCS1 + CN (methylamine) ⇌ CN=CC1CCCCCS1 + O (water): -19; -13
O=[N+]([O-])c1ncco1 + O[N+](=O)[O-] (nitric acid) ⇌ O=[N+]([O-])c1coc([N+](=O)[O-])n1 + O (water): -87; -82
O=[N+]([O-])c1ncco1 + ClCl (chlorine) ⇌ O=[N+]([O-])c1nc(Cl)co1 + Cl (hydrogen chloride): -104; -102
O=[N+]([O-])c1ncco1 + 3 [H][H] (hydrogen) ⇌ Nc1ncco1 + 2 O (water): -525; -511
O=[N+]([O-])c1ncco1 + ClCl (chlorine) ⇌ O=[N+]([O-])c1ncc(Cl)o1 + Cl (hydrogen chloride): -101; -99
O=[N+]([O-])c1ncco1 + O[N+](=O)[O-] (nitric acid) ⇌ O=[N+]([O-])c1cnc([N+](=O)[O-])o1 + O (water): -77; -71
CC(=O)C(O)S + ClCl (chlorine) ⇌ CC(=O)C(O)(S)Cl + Cl (hydrogen chloride): -121; -117
CC(=O)C(O)S + C#N (hydrogen cyanide) ⇌ CC(O)(C#N)C(O)S: -47; 3
CC(=O)C(O)S + C (methane) ⇌ CC (ethane) + O=CC(O)S: 44; 42
CC(=O)C(O)S + ClCl (chlorine) ⇌ O=C(CCl)C(O)S + Cl (hydrogen chloride): -99; -95
CC(=O)C(O)S + CN (methylamine) ⇌ CN=C(C)C(O)S + O (water): -11; -6
CC(=O)C(O)S + O (water) ⇌ CC(O)(O)C(O)S: -29; 23
CC(=O)C(O)S ⇌ CC(=O)C(=O)S + [H][H] (hydrogen): 55; 20
CC(=O)C(O)S + C (methane) ⇌ CC(O)S + CC=O (acetaldehyde): 36; 29
OB(O)C1CCN1 + ClCl (chlorine) ⇌ OB(O)C1(Cl)CCN1 + Cl (hydrogen chloride): -142; -139
OB(O)C1CCN1 + ClCl (chlorine) ⇌ OB(O)C1NCC1Cl + Cl (hydrogen chloride): -126; -123